# Bonds broken and formed (computed, isolated molecules, 298.15 K, bond dissociation enthalpies in kcal/mol, ±0.6 kcal/mol)

O=C(CC(F)(F)F)CP(=O)(O)O + [H][H] → CC(=O)CP(=O)(O)O + FC(F)F
Broken: C-C in O=C(CC(F)(F)F)CP(=O)(O)O 90.4, H-H in [H][H] 104.1
Formed: C-H in CC(=O)CP(=O)(O)O 96.4, C-H in FC(F)F 106.6
ΔH = 194.5 - 203.0 = -8.5 kcal/mol

O=C(CCCO)Cc1ccc(C(F)(F)F)cc1 + BrBr → O=C(CBr)CCCO + FC(F)(F)c1ccc(Br)cc1
Broken: C-C in O=C(CCCO)Cc1ccc(C(F)(F)F)cc1 98.8, Br-Br in BrBr 46.0
Formed: C-Br in O=C(CBr)CCCO 64.1, C-Br in FC(F)(F)c1ccc(Br)cc1 81.8
ΔH = 144.8 - 145.9 = -1.1 kcal/mol